## Enthalpies of homolysis of CC(=O)OCOC(=O)C(N)C1CC1 (calculated, isolated molecules, 298.15 K, some bonds left out, from a machine-learned potential, ±0.6 kcal/mol)

bond	radicals formed	enthalpy of homolysis (kcal/mol)
C-H	CC(=O)OCOC(=O)C(N)C1[CH]C1 + [H]	108.8
C-H	CC(=O)OCOC(=O)C(N)[C]1CC1 + [H]	107.7
N-H	CC(=O)OCOC(=O)C([NH])C1CC1 + [H]	101.6
C-H	CC(=O)O[CH]OC(=O)C(N)C1CC1 + [H]	101.0
C-H	[CH2]C(=O)OCOC(=O)C(N)C1CC1 + [H]	98.5
C-O	C[C]=O + NC(C(=O)OC[O])C1CC1	96.4
C-O	CC(=O)OC[O] + NC([C]=O)C1CC1	96.1
C-C	[CH3] + NC(C(=O)OCO[C]=O)C1CC1	95.4
C-O	CC([O])=O + [CH2]OC(=O)C(N)C1CC1	89.6
C-C	CC(=O)OCO[C]=O + N[CH]C1CC1	85.6
C-H	CC(=O)OCOC(=O)[C](N)C1CC1 + [H]	78.9
C-C	CC(=O)OCOC(=O)[CH]N + [CH]1CC1	78.8
C-N	CC(=O)OCOC(=O)[CH]C1CC1 + [NH2]	76.3